Calculated positions (Å) and forces (eV/Å, ±0.009), distorted molecules. Atoms in the order of the SMILES, hydrogens last

## O=C[C@@H]1C(=O)OC[C@@H]1S

Energy above the relaxed shape: 1.441 eV

{"atoms": ["O", "C", "C", "C", "O", "O", "C", "C", "S", "H", "H", "H", "H", "H", "H"],
 "positions": [[-1.593, 1.192, 0.875], [-1.152, 0.156, 1.309], [-0.174, -0.725, 0.558], [1.215, -0.331, 1.075], [1.713, -0.644, 2.115], [1.816, 0.47, 0.171], [0.955, 0.698, -0.963], [-0.03, -0.463, -0.937], [-1.357, -0.574, -2.149], [-1.409, -0.194, 2.32], [-0.362, -1.765, 0.818], [1.575, 0.714, -1.853], [0.451, 1.654, -0.834], [0.459, -1.338, -1.369], [-1.968, 0.828, -1.325]],
 "forces": [[-0.067, 0.052, -0.165], [0.031, -0.117, -0.011], [-0.334, -0.012, -0.042], [0.026, -0.001, -0.02], [-0.051, 0.02, -0.06], [-0.08, -0.016, -0.011], [-0.222, 0.056, -0.218], [0.795, -1.337, -0.677], [-1.762, 4.334, 2.722], [-0.005, 0.02, 0.018], [0.008, 0.017, -0.012], [-0.005, -0.001, -0.002], [-0.01, 0.03, -0.008], [0.937, -0.113, 0.62], [0.74, -2.931, -2.133]]}

## CSCC(=O)CC(F)F

Energy above the relaxed shape: 1.404 eV

{"atoms": ["C", "S", "C", "C", "O", "C", "C", "F", "F", "H", "H", "H", "H", "H", "H", "H", "H"],
 "positions": [[1.195, 0.273, -2.145], [-0.347, -0.685, -2.067], [-0.077, -1.724, -0.473], [0.137, -0.666, 0.547], [1.367, -0.547, 1.102], [-0.963, 0.056, 1.232], [-0.593, 1.373, 1.782], [-1.728, 1.965, 2.32], [-0.189, 2.194, 0.687], [2.011, -0.445, -2.253], [1.148, 0.852, -3.097], [1.349, 0.927, -1.288], [0.783, -2.253, -0.683], [-0.937, -2.188, -0.335], [-1.786, 0.177, 0.469], [-1.43, -0.538, 2.031], [0.213, 1.3, 2.42]],
 "forces": [[0.131, -0.321, -0.735], [-0.192, -0.224, 0.649], [2.091, 5.346, -1.634], [6.464, -0.859, 4.234], [-5.498, -0.211, -3.023], [-2.326, -0.5, -1.744], [-1.833, 1.617, -2.886], [1.497, -0.514, -0.233], [-0.514, -0.85, 1.55], [0.059, 0.263, 0.175], [-0.135, -0.337, 0.81], [-0.097, -0.051, -0.12], [1.501, -1.433, 0.118], [-3.687, -2.457, 0.447], [0.634, 0.225, 0.787], [0.473, -0.15, -0.144], [1.435, 0.456, 1.746]]}

## C=C(C)[C@@H](O)[C@@H](O)Cc1ccc(N)cc1

Energy above the relaxed shape: 0.758 eV

{"atoms": ["C", "C", "C", "C", "O", "C", "O", "C", "C", "C", "C", "C", "N", "C", "C", "H", "H", "H", "H", "H", "H", "H", "H", "H", "H", "H", "H", "H", "H", "H", "H", "H"],
 "positions": [[1.828, 1.813, 3.251], [1.331, 2.179, 2.072], [0.2, 3.123, 1.891], [1.947, 1.696, 0.74], [3.078, 0.895, 1.031], [0.951, 0.956, -0.136], [1.693, 0.599, -1.241], [0.343, -0.286, 0.606], [-0.475, -1.082, -0.341], [-0.049, -2.193, -1.057], [-0.837, -2.851, -1.994], [-2.136, -2.448, -2.192], [-2.929, -3.19, -3.101], [-2.684, -1.37, -1.423], [-1.816, -0.735, -0.585], [1.445, 2.172, 4.123], [2.676, 1.107, 3.298], [0.403, 3.95, 1.265], [-0.075, 3.572, 2.902], [-0.699, 2.621, 1.543], [2.237, 2.571, 0.184], [3.323, 0.523, 0.12], [0.112, 1.626, -0.403], [1.142, -0.035, -1.789], [-0.196, 0.03, 1.48], [1.184, -0.893, 0.941], [1.037, -2.5, -0.886], [-0.4, -3.699, -2.474], [-2.662, -4.145, -3.308], [-3.944, -3.09, -2.923], [-3.669, -1.085, -1.578], [-2.26, 0.124, 0.002]],
 "forces": [[1.574, -1.479, -2.201], [0.735, -0.277, -1.29], [-1.067, 0.107, 2.711], [-0.439, 0.011, 1.866], [0.276, -0.728, -2.388], [-1.107, -0.191, 1.664], [-0.591, -1.642, -2.212], [1.355, 0.171, -0.958], [-1.594, -0.443, -0.521], [2.598, 0.184, 0.499], [0.621, 0.49, 0.842], [-1.409, -0.819, -0.137], [-1.237, 0.882, 0.389], [2.543, -2.058, -1.455], [-0.765, 2.244, 1.825], [-1.039, 0.938, 2.239], [-0.62, 0.537, -0.051], [0.386, 0.724, -0.928], [0.281, -0.558, -1.172], [-0.082, -0.047, -0.217], [0.307, 0.579, -0.297], [-0.345, 0.643, 1.961], [0.33, -0.111, 0.01], [1.034, 1.073, 0.906], [-0.404, 0.196, 0.271], [0.065, 0.052, 0.116], [-1.599, 0.127, -0.344], [-0.1, -0.399, -0.482], [0.042, 0.398, 0.31], [1.186, -0.279, -0.307], [-1.605, 0.576, -0.049], [0.672, -0.906, -0.601]]}

## O=C(O)C[SiH2]c1ccc(Cl)cc1

Energy above the relaxed shape: 1.733 eV

{"atoms": ["O", "C", "O", "C", "Si", "C", "C", "C", "C", "Cl", "C", "C", "H", "H", "H", "H", "H", "H", "H", "H", "H"],
 "positions": [[-2.451, -1.104, 1.277], [-1.84, -0.524, 2.244], [-1.929, -1.17, 3.45], [-0.998, 0.544, 2.143], [0.662, 0.121, 1.647], [0.748, 0.171, -0.335], [1.761, 0.695, -1.045], [1.899, 0.65, -2.474], [0.782, 0.165, -3.267], [0.891, 0.196, -4.953], [-0.236, -0.395, -2.553], [-0.337, -0.335, -1.141], [-2.472, -1.943, 3.519], [-0.858, 1.004, 3.102], [-1.501, 1.283, 1.439], [1.683, 1.088, 1.998], [1.075, -1.186, 2.035], [2.648, 1.083, -0.502], [2.805, 1.094, -3.048], [-1.125, -0.789, -3.115], [-1.169, -0.778, -0.646]],
 "forces": [[1.933, 2.586, 2.637], [-5.65, -8.448, -2.281], [1.654, 2.475, 0.709], [-0.167, 4.66, -0.08], [1.998, 0.105, -4.083], [-3.372, -1.183, 0.892], [3.819, 0.893, -1.839], [-0.577, 0.695, -1.048], [3.226, 0.803, 2.515], [-0.186, -0.088, -0.675], [-3.126, -0.458, 0.385], [1.911, 0.029, -0.2], [-0.581, -0.421, -1.065], [-0.188, 0.443, 0.621], [1.015, -0.787, 0.762], [0.128, 0.429, 0.536], [0.054, -0.869, 0.578], [-0.591, -0.114, -0.421], [-1.646, -0.826, 1.377], [1.007, 0.289, 0.625], [-0.662, -0.21, 0.053]]}

## F[C@@H](CC(F)(F)F)c1ccc(Cl)cc1

Energy above the relaxed shape: 1.586 eV

{"atoms": ["F", "C", "C", "C", "F", "F", "F", "C", "C", "C", "C", "Cl", "C", "C", "H", "H", "H", "H", "H", "H", "H"],
 "positions": [[-2.198, -0.388, 0.853], [-1.084, -0.569, -0.092], [-1.323, 0.177, -1.383], [-2.531, -0.403, -2.198], [-2.273, -1.699, -2.538], [-2.638, 0.295, -3.386], [-3.572, -0.298, -1.577], [0.193, -0.218, 0.574], [0.3, 0.653, 1.509], [1.448, 1.1, 2.137], [2.62, 0.672, 1.597], [4.147, 1.105, 2.317], [2.645, -0.294, 0.631], [1.424, -0.832, 0.108], [-1.096, -1.692, -0.299], [-1.5, 1.235, -1.117], [-0.45, 0.132, -1.976], [-0.73, 1.12, 1.979], [1.501, 1.827, 2.944], [3.593, -0.778, 0.276], [1.435, -1.424, -0.747]],
 "forces": [[1.537, 0.084, -1.594], [-1.553, -2.378, 0.855], [-1.744, 0.312, 0.503], [6.22, 0.798, -2.587], [-0.408, 0.625, 0.183], [0.04, -0.672, 0.82], [-5.122, -0.037, 2.461], [1.818, -4.148, -4.331], [-4.163, 5.362, 6.075], [0.532, 0.843, 0.013], [1.412, -0.421, 1.005], [-0.151, 0.245, -0.08], [-0.586, -2.844, -2.319], [0.218, 3.359, 1.939], [0.004, 1.412, 0.274], [-0.171, -0.421, -0.396], [0.9, -0.145, -0.662], [2.578, -1.228, -1.359], [-0.483, -0.265, -0.212], [-0.939, 0.882, 0.452], [0.059, -1.365, -1.038]]}

## CC(=O)CC[C@@H](OC(C)=O)[C@@H]1CO1

Energy above the relaxed shape: 2.057 eV

{"atoms": ["C", "C", "O", "C", "C", "C", "O", "C", "C", "O", "C", "C", "O", "H", "H", "H", "H", "H", "H", "H", "H", "H", "H", "H", "H", "H", "H"],
 "positions": [[-3.071, -1.883, -1.276], [-1.608, -1.9, -0.927], [-0.687, -2.237, -1.734], [-1.254, -1.685, 0.457], [0.071, -1.311, 0.713], [0.438, 0.211, 0.515], [1.785, 0.301, 0.689], [2.136, 1.645, 1.125], [3.696, 1.65, 1.347], [1.451, 2.481, 1.409], [0.067, 0.713, -0.942], [-0.432, 2.038, -1.194], [-1.38, 0.933, -1.063], [-3.748, -2.404, -0.579], [-3.327, -2.213, -2.402], [-3.364, -0.767, -1.297], [-1.997, -0.873, 0.878], [-1.566, -2.529, 1.037], [0.44, -1.479, 1.802], [0.772, -1.892, 0.103], [-0.157, 0.876, 1.17], [3.965, 2.631, 1.665], [4.168, 1.464, 0.378], [4.031, 0.87, 2.135], [0.485, 0.115, -1.743], [-0.277, 2.465, -2.118], [-0.424, 2.661, -0.32]],
 "forces": [[-1.262, 1.422, -2.964], [1.925, -2.471, -3.49], [-2.801, 1.168, 1.599], [-4.845, 2.115, 2.037], [5.329, 1.899, 2.377], [-2.986, -0.832, -2.519], [1.618, 2.868, 1.053], [7.444, -7.543, -0.778], [-0.919, -1.405, 0.103], [-5.329, 5.433, 1.296], [-0.466, -1.775, 1.492], [-0.311, -1.008, 2.412], [1.125, 0.573, -0.58], [0.568, 0.208, -0.142], [0.953, 0.387, 2.644], [0.324, -1.546, 0.333], [1.223, -1.237, -0.732], [-0.13, -0.919, 0.137], [-0.937, -0.009, -1.588], [-0.097, 0.165, 0.007], [0.36, -0.493, 0.1], [0.179, 0.615, 0.345], [0.07, -0.262, 0.316], [-0.743, 1.212, -1.503], [0.014, 0.031, -0.064], [-0.123, 0.808, -1.911], [-0.185, 0.595, 0.018]]}